**Bond dissociation enthalpy by substituent (computed, gas phase, 298.15 K, ±2 kJ/mol)**

{"substituent": "4-pyridyl", "molecule": "FC(F)(F)CCc1ccncc1", "product": "FC(F)(F)C[CH]c1ccncc1 + [H]", "bond_dissociation_enthalpy_kj_per_mol": 376.1}
{"substituent": "nitroamino", "molecule": "O=[N+]([O-])NCCC(F)(F)F", "product": "O=[N+]([O-])N[CH]CC(F)(F)F + [H]", "bond_dissociation_enthalpy_kj_per_mol": 397.1}
{"substituent": "isopropyl", "molecule": "CC(C)CCC(F)(F)F", "product": "CC(C)[CH]CC(F)(F)F + [H]", "bond_dissociation_enthalpy_kj_per_mol": 418.0}
{"substituent": "allyl", "molecule": "C=CCCCC(F)(F)F", "product": "C=CC[CH]CC(F)(F)F + [H]", "bond_dissociation_enthalpy_kj_per_mol": 418.0}
{"substituent": "carboxymethyl", "molecule": "O=C(O)CCCC(F)(F)F", "product": "O=C(O)C[CH]CC(F)(F)F + [H]", "bond_dissociation_enthalpy_kj_per_mol": 419.9}